# Conformers (computed, gas phase, atoms numbered as in the SMILES, hydrogens last, ±0.1 kcal/mol)

## N#Cc1ccc([C@H](C(N)=O)[C@@H]2CC[C@H](CO)NC2)cc1

conformer	shape	ΔE (kcal/mol)
1	C5-C6-C7-C8 -127°; C6-C7-C8-N9 97°; C7-C8-N9-H24 -8°; C6-C7-C11-C12 -55°; C13-C14-C15-O16 57°; C7 on C11 equatorial; C15 on C14 axial	0.00
2	C5-C6-C7-C8 -126°; C6-C7-C8-N9 101°; C7-C8-N9-H24 -8°; C6-C7-C11-C12 -57°; C13-C14-C15-O16 61°; C7 on C11 equatorial; C15 on C14 axial	0.51
3	C5-C6-C7-C8 57°; C6-C7-C8-N9 100°; C7-C8-N9-H24 -172°; C6-C7-C11-C12 -57°; C13-C14-C15-O16 66°; C7 on C11 equatorial; C15 on C14 axial	1.06
4	C5-C6-C7-C8 -129°; C6-C7-C8-N9 97°; C7-C8-N9-H24 -8°; C6-C7-C11-C12 -57°; C13-C14-C15-O16 -73°; C7 on C11 equatorial; C15 on C14 axial	1.09
5	C5-C6-C7-C8 -135°; C6-C7-C8-N9 49°; C7-C8-N9-H24 -14°; C6-C7-C11-C12 57°; C13-C14-C15-O16 61°; C7 on C11 equatorial; C15 on C14 axial	2.36

## O=C(CF)OO[N+](=O)[O-]

conformer	shape	ΔE (kcal/mol)
1	O1-C2-C3-F4 -177°; O1-C2-O5-O6 4°; C2-O5-O6-N7 -81°; O5-O6-N7-O8 1°	0.00
2	O1-C2-C3-F4 0°; O1-C2-O5-O6 -180°; C2-O5-O6-N7 -96°; O5-O6-N7-O8 -172°	3.16
3	O1-C2-C3-F4 -123°; O1-C2-O5-O6 -173°; C2-O5-O6-N7 -101°; O5-O6-N7-O8 -178°	3.38
4	O1-C2-C3-F4 122°; O1-C2-O5-O6 173°; C2-O5-O6-N7 -91°; O5-O6-N7-O8 13°	4.99

## N#Cc1ccc([C@H]2C[C@H]2C(F)F)cc1

conformer	shape	ΔE (kcal/mol)
1	C5-C6-C7-C8 -144°; C8-C9-C10-F11 -85°	0.00
2	C5-C6-C7-C8 -145°; C8-C9-C10-F11 149°	1.26

## N#Cc1ccc([C@H]2C[C@@H]2C(F)F)cc1

conformer	shape	ΔE (kcal/mol)
1	C5-C6-C7-C8 -33°; C8-C9-C10-F11 -34°	0.00
2	C5-C6-C7-C8 -127°; C8-C9-C10-F11 89°	0.98